Calculated positions (Å), relaxed molecules. Atoms in the order of the SMILES, hydrogens last

20
C8H9FO2
C 0.647 -1.016 3.414
C 0.135 -0.873 2.333
C -0.450 -0.658 1.012
C 0.221 0.515 0.288
C 1.694 0.230 -0.001
O 1.711 -0.491 -1.248
C 0.586 -0.227 -1.946
O 0.361 -0.693 -3.025
C -0.298 0.708 -1.138
C -1.758 0.446 -1.407
F -2.521 1.310 -0.634
H 1.085 -1.156 4.371
H -0.346 -1.572 0.420
H -1.516 -0.461 1.120
H 0.108 1.414 0.889
H 2.266 1.149 -0.127
H 2.169 -0.395 0.749
H -0.062 1.725 -1.465
H -1.990 0.621 -2.455
H -2.043 -0.573 -1.150

Bonds of each atom but hydrogen, with their lengths:
C1: C2 1.205, H12 1.062
C2: C1 1.205, C3 1.461
C3: C2 1.461, C4 1.533, H13 1.094, H14 1.089
C4: C3 1.533, C5 1.528, C9 1.530, H15 1.087
C5: C4 1.528, O6 1.441, H16 1.090, H17 1.086
O6: C5 1.441, C7 1.350
C7: O6 1.350, O8 1.197, C9 1.519
O8: C7 1.197
C9: C4 1.530, C7 1.519, C10 1.508, H18 1.094
C10: C9 1.508, F11 1.388, H19 1.088, H20 1.089
F11: C10 1.388

Double bond: C7=O8
Triple bond: C1#C2

SMILES: C#CC[C@H]1COC(=O)[C@H]1CF


19
C6H9ClO3
C 2.415 -0.474 -1.428
C 1.595 0.801 -1.282
C 0.902 0.896 0.067
C -0.203 -0.104 0.226
O -0.728 -0.746 -0.638
O -0.559 -0.220 1.551
C -1.767 -0.798 1.879
O -1.832 -1.541 2.807
C -2.982 -0.385 1.078
Cl -2.975 1.341 0.663
H 3.180 -0.534 -0.653
H 1.781 -1.356 -1.351
H 2.917 -0.506 -2.394
H 2.241 1.671 -1.396
H 0.845 0.853 -2.071
H 0.435 1.874 0.211
H 1.601 0.763 0.894
H -3.016 -0.949 0.153
H -3.854 -0.587 1.687

Bonds of each atom but hydrogen, with their lengths:
C1: C2 1.523, H11 1.091, H12 1.089, H13 1.089
C2: C1 1.523, C3 1.520, H14 1.090, H15 1.090
C3: C2 1.520, C4 1.499, H16 1.093, H17 1.091
C4: C3 1.499, O5 1.198, O6 1.377
O5: C4 1.198
O6: C4 1.377, C7 1.379
C7: O6 1.379, O8 1.191, C9 1.513
O8: C7 1.191
C9: C7 1.513, Cl10 1.775, H18 1.084, H19 1.083
Cl10: C9 1.775

Double bonds: C4=O5, C7=O8

SMILES: CCCC(=O)OC(=O)CCl


20
C8H10BrN
C -2.402 -2.359 0.821
C -1.804 -1.834 -0.084
C -1.066 -1.145 -1.144
C -0.083 -0.110 -0.578
C 1.014 -0.772 0.209
C 2.296 -0.755 -0.148
N -0.843 0.854 0.194
C -0.264 2.024 0.648
C 0.916 2.524 0.266
Br 1.475 4.217 0.883
H -2.933 -2.842 1.603
H -0.514 -1.874 -1.735
H -1.773 -0.637 -1.800
H 0.359 0.419 -1.427
H 0.703 -1.286 1.112
H 3.054 -1.250 0.441
H 2.623 -0.240 -1.043
H -1.497 0.435 0.837
H -0.881 2.585 1.337
H 1.619 2.046 -0.392

Bonds of each atom but hydrogen, with their lengths:
C1: C2 1.205, H11 1.061
C2: C1 1.205, C3 1.464
C3: C2 1.464, C4 1.536, H12 1.089, H13 1.090
C4: C3 1.536, C5 1.504, N7 1.450, H14 1.094
C5: C4 1.504, C6 1.331, H15 1.085
C6: C5 1.331, H16 1.080, H17 1.083
N7: C4 1.450, C8 1.382, H18 1.008
C8: N7 1.382, C9 1.337, H19 1.082
C9: C8 1.337, Br10 1.887, H20 1.075
Br10: C9 1.887

Double bonds: C5=C6, C8=C9
Triple bond: C1#C2

SMILES: C#CC[C@H](C=C)N/C=C/Br


26
C10H11NO4
O -1.072 -0.632 3.133
C -1.691 0.049 2.362
O -2.533 1.027 2.740
C -1.631 -0.051 0.853
N -0.787 -1.128 0.414
C 0.654 -0.906 0.439
C 1.066 0.183 -0.520
C 0.666 0.136 -1.856
C 1.059 1.128 -2.744
C 1.859 2.180 -2.307
C 2.261 2.235 -0.978
C 1.861 1.240 -0.089
C -1.360 -2.356 0.354
O -2.540 -2.574 0.526
O -0.478 -3.332 0.038
H -2.527 1.039 3.705
H -1.253 0.892 0.458
H -2.641 -0.196 0.480
H 1.136 -1.842 0.175
H 0.962 -0.646 1.454
H 0.040 -0.681 -2.194
H 0.745 1.081 -3.777
H 2.164 2.953 -2.998
H 2.879 3.051 -0.631
H 2.170 1.286 0.948
H -1.007 -4.137 0.016

Bonds of each atom but hydrogen, with their lengths:
O1: C2 1.201
C2: O1 1.201, O3 1.345, C4 1.513
O3: C2 1.345, H16 0.965
C4: C2 1.513, N5 1.437, H17 1.090, H18 1.086
N5: C4 1.437, C6 1.458, C13 1.356
C6: N5 1.458, C7 1.508, H19 1.085, H20 1.092
C7: C6 1.508, C8 1.395, C12 1.391
C8: C7 1.395, C9 1.388, H21 1.083
C9: C8 1.388, C10 1.392, H22 1.081
C10: C9 1.392, C11 1.390, H23 1.081
C11: C10 1.390, C12 1.393, H24 1.081
C12: C7 1.391, C11 1.393, H25 1.083
C13: N5 1.356, O14 1.212, O15 1.353
O14: C13 1.212
O15: C13 1.353, H26 0.964

Double bonds: O1=C2, C13=O14
Aromatic bonds: C7:C8, C7:C12, C8:C9, C9:C10, C10:C11, C11:C12

SMILES: O=C(O)CN(Cc1ccccc1)C(=O)O


28
C12H12F3N
C -2.718 -1.718 -1.303
C -3.298 -0.510 -2.020
C -2.518 0.756 -1.862
C -1.386 0.903 -1.162
C -0.721 2.199 -1.087
N 0.354 2.484 -0.458
C 1.020 1.474 0.260
C 0.743 1.277 1.613
C 1.447 0.327 2.338
C 2.440 -0.425 1.719
C 3.174 -1.475 2.492
F 3.270 -1.167 3.790
F 2.559 -2.668 2.426
F 4.417 -1.661 2.032
C 2.725 -0.229 0.371
C 2.021 0.720 -0.356
H -2.658 -1.551 -0.229
H -1.716 -1.948 -1.665
H -3.343 -2.594 -1.471
H -4.318 -0.323 -1.674
H -3.392 -0.720 -3.089
H -2.919 1.629 -2.370
H -0.938 0.070 -0.636
H -1.197 3.014 -1.629
H -0.020 1.877 2.088
H 1.232 0.178 3.385
H 3.500 -0.809 -0.106
H 2.243 0.890 -1.399

Bonds of each atom but hydrogen, with their lengths:
C1: C2 1.520, H17 1.089, H18 1.090, H19 1.089
C2: C1 1.520, C3 1.495, H20 1.093, H21 1.093
C3: C2 1.495, C4 1.339, H22 1.087
C4: C3 1.339, C5 1.459, H23 1.082
C5: C4 1.459, N6 1.278, H24 1.088
N6: C5 1.278, C7 1.407
C7: N6 1.407, C8 1.395, C16 1.396
C8: C7 1.395, C9 1.387, H25 1.081
C9: C8 1.387, C10 1.391, H26 1.079
C10: C9 1.391, C11 1.496, C15 1.392
C11: C10 1.496, F12 1.337, F13 1.344, F14 1.338
F12: C11 1.337
F13: C11 1.344
F14: C11 1.338
C15: C10 1.392, C16 1.387, H27 1.079
C16: C7 1.396, C15 1.387, H28 1.080

Double bonds: C3=C4, C5=N6
Aromatic bonds: C7:C8, C7:C16, C8:C9, C9:C10, C10:C15, C15:C16

SMILES: CC/C=C/C=N\c1ccc(C(F)(F)F)cc1


26
C7H14BNO3
C 1.742 0.272 -0.973
C 1.030 0.421 0.369
C 1.950 -0.046 1.497
C 0.660 1.885 0.598
C -0.208 -0.478 0.374
C -1.249 -0.205 1.474
O -1.229 -0.089 2.670
N -2.265 -0.096 0.551
C -1.375 -0.183 -0.631
B -1.710 -1.367 -1.628
O -1.114 -1.495 -2.845
O -2.580 -2.342 -1.271
H 1.982 -0.773 -1.178
H 2.673 0.840 -0.975
H 1.126 0.652 -1.792
H 2.837 0.588 1.548
H 2.278 -1.073 1.329
H 1.434 -0.001 2.455
H 1.561 2.499 0.577
H -0.009 2.263 -0.176
H 0.182 2.023 1.568
H 0.101 -1.526 0.363
H -3.139 0.398 0.658
H -1.237 0.785 -1.118
H -0.503 -0.787 -3.044
H -2.941 -2.169 -0.396

Bonds of each atom but hydrogen, with their lengths:
C1: C2 1.526, H13 1.092, H14 1.091, H15 1.093
C2: C1 1.526, C3 1.529, C4 1.527, C5 1.530
C3: C2 1.529, H16 1.091, H17 1.091, H18 1.089
C4: C2 1.527, H19 1.091, H20 1.091, H21 1.090
C5: C2 1.530, C6 1.539, C9 1.568, H22 1.093
C6: C5 1.539, O7 1.202, N8 1.377
O7: C6 1.202
N8: C6 1.377, C9 1.482, H23 1.010
C9: C5 1.568, N8 1.482, B10 1.584, H24 1.092
B10: C9 1.584, O11 1.361, O12 1.355
O11: B10 1.361, H25 0.956
O12: B10 1.355, H26 0.962

Double bond: C6=O7

SMILES: CC(C)(C)[C@H]1C(=O)N[C@@H]1B(O)O